Calculated electron affinities of radicals (gas phase, 298.15 K, machine-learned potential, ±0.02 eV)

radical,anion,electron affinity (eV)
[C]#COC1OCCC1F,[C-]#COC1OCCC1F,2.860
CC(C)C1CC[C](C(=O)O)C(C2CC2)C1,CC(C)C1CC[C-](C(=O)O)C(C2CC2)C1,1.677
CC(C)C1CCC(C([O])=O)C(C2CC2)C1,CC(C)C1CCC(C(=O)[O-])C(C2CC2)C1,3.435
[CH2]C(=O)NN1CCOC(N)C1,[CH2-]C(=O)NN1CCOC(N)C1,1.793
CC(=O)[N]N1CCOC(N)C1,CC(=O)[N-]N1CCOC(N)C1,1.889
CC(=O)NN1CCOC([NH])C1,CC(=O)NN1CCOC([NH-])C1,1.743